A distorted molecule: calculated positions (Å) and forces (eV/Å, ±0.009); atoms in the order of the SMILES, hydrogens last

# C#CCC(O)(O)CCO

Energy above the relaxed shape: 1.770 eV

{"atoms": ["C", "C", "C", "C", "O", "O", "C", "C", "O", "H", "H", "H", "H", "H", "H", "H", "H", "H", "H"],
 "positions": [[-2.804, 0.101, 2.572], [-1.616, 0.183, 2.167], [-0.218, 0.068, 1.574], [-0.113, 0.006, 0.224], [-0.716, 1.171, -0.372], [-0.84, -1.078, -0.251], [1.267, -0.194, -0.241], [1.461, -0.452, -1.714], [0.971, 0.742, -2.461], [-3.738, 0.11, 2.765], [0.306, 1.064, 2.033], [0.304, -0.721, 2.164], [-0.442, 1.319, -1.232], [-1.79, -0.941, -0.002], [1.678, -1.03, 0.319], [1.817, 0.724, 0.0], [2.567, -0.569, -2.028], [0.863, -1.309, -2.01], [0.864, 0.532, -3.358]],
 "forces": [[10.066, 0.311, -2.948], [-3.141, -0.871, 0.358], [-0.113, 3.44, 9.993], [-1.761, 0.514, -7.167], [-0.776, -0.085, 3.912], [-1.645, -1.385, -0.209], [2.078, 0.596, -0.363], [0.636, 0.992, -1.651], [0.504, -0.391, 2.564], [-5.783, 0.089, 1.463], [-0.906, -2.073, -1.364], [-0.422, 0.215, -0.939], [1.255, -0.105, -2.617], [1.305, -0.083, -0.26], [0.278, -0.038, -0.036], [0.1, -0.279, 0.185], [-1.722, -0.097, 0.874], [0.16, -0.132, -0.146], [-0.114, -0.622, -1.649]]}